## Computed conformers (isolated molecules, atoms numbered as in the SMILES, hydrogens last, ±0.1 kcal/mol)

### C1CNCC[C@@H]2OCS[C@@H]2C1

| conformer | shape | ΔE (kcal/mol) |
| --- | --- | --- |
| 1 | differs in other angles | 0.00 |
| 2 | differs in other angles | 0.89 |
| 3 | differs in other angles | 1.32 |
| 4 | differs in other angles | 2.03 |
| 5 | differs in other angles | 2.62 |

### CSCS(=O)(=O)NCNC(C)=O

| conformer | shape | ΔE (kcal/mol) |
| --- | --- | --- |
| 1 | C1-S2-C3-S4 81°; S2-C3-S4-O5 172°; C3-S4-N7-C8 146°; S4-N7-C8-N9 60°; N7-C8-N9-C10 61° | 0.00 |
| 2 | C1-S2-C3-S4 78°; S2-C3-S4-O5 -176°; C3-S4-N7-C8 -81°; S4-N7-C8-N9 95°; N7-C8-N9-C10 63° | 0.08 |
| 3 | C1-S2-C3-S4 -81°; S2-C3-S4-O5 -67°; C3-S4-N7-C8 -114°; S4-N7-C8-N9 -69°; N7-C8-N9-C10 -65° | 1.25 |
| 4 | C1-S2-C3-S4 82°; S2-C3-S4-O5 -64°; C3-S4-N7-C8 108°; S4-N7-C8-N9 70°; N7-C8-N9-C10 67° | 1.28 |
| 5 | C1-S2-C3-S4 -80°; S2-C3-S4-O5 -69°; C3-S4-N7-C8 83°; S4-N7-C8-N9 -71°; N7-C8-N9-C10 -62° | 2.51 |

### NCOCc1ncc(OCO)c(Cl)c1CN

| conformer | shape | ΔE (kcal/mol) |
| --- | --- | --- |
| 1 | H17-N1-C2-O3 66°; N1-C2-O3-C4 -68°; C2-O3-C4-C5 89°; O3-C4-C5-N6 -115°; C7-C8-O9-C10 -11° | 0.00 |
| 2 | H17-N1-C2-O3 -61°; N1-C2-O3-C4 -175°; C2-O3-C4-C5 170°; O3-C4-C5-N6 121°; C7-C8-O9-C10 99° | 1.06 |
| 3 | H17-N1-C2-O3 -69°; N1-C2-O3-C4 56°; C2-O3-C4-C5 56°; O3-C4-C5-N6 -104°; C7-C8-O9-C10 -4° | 2.33 |
| 4 | H17-N1-C2-O3 65°; N1-C2-O3-C4 -67°; C2-O3-C4-C5 91°; O3-C4-C5-N6 -116°; C7-C8-O9-C10 114° | 2.95 |
| 5 | H17-N1-C2-O3 61°; N1-C2-O3-C4 179°; C2-O3-C4-C5 -180°; O3-C4-C5-N6 -117°; C7-C8-O9-C10 -11° | 4.24 |